# Geometry (computed, isolated molecules, Å, at the energy minimum)

## C[C@@H]1CCC[C@@H]1Cc1ccccc1, C13H18

31
C13H18
C -0.862 -0.145 1.139
C -0.614 0.947 0.087
H 4.466 0.463 -0.436
H -2.116 0.011 2.935
C -0.116 0.481 -1.279
C 3.599 -0.110 -0.734
C -2.560 1.572 1.442
C 1.224 -0.204 -1.213
H -1.190 -1.876 -0.138
H 2.274 1.568 -0.607
C -1.713 -1.300 0.624
H -0.879 1.252 2.777
C 2.361 0.512 -0.830
H 0.143 1.616 0.509
H -1.792 2.752 -0.258
C 1.365 -1.558 -1.507
H -3.554 1.130 1.383
H 2.690 -3.239 -1.645
C -1.599 0.651 2.220
H -0.046 1.352 -1.936
H 0.498 -2.127 -1.818
H -2.651 -0.947 0.193
C -1.944 1.713 0.032
H -1.959 -1.979 1.440
H -2.597 1.267 -0.721
C 2.603 -2.187 -1.413
H -2.673 2.536 1.936
H 4.686 -1.951 -0.947
C 3.724 -1.465 -1.022
H -0.851 -0.190 -1.728
H 0.083 -0.543 1.513

Rotational constants (GHz): 1.807, 0.437, 0.415

## NC[C@@H](CO)CC(N)=O, C5H12N2O2

21
C5H12N2O2
C -0.953 -0.204 0.985
H -0.622 2.240 -1.427
H -0.090 0.108 1.571
H -1.835 0.252 1.448
H 0.412 0.177 -2.192
H -1.750 0.133 -0.969
H 1.164 -1.946 0.504
C -0.688 1.869 -0.399
C 0.303 -0.332 -1.235
N 1.935 -1.357 0.223
C 1.652 -0.283 -0.547
H -1.802 -1.996 0.463
H 0.036 -1.370 -1.424
C -0.819 0.345 -0.430
N -0.999 -1.673 0.990
H 2.753 -1.300 0.803
O 2.424 0.658 -0.687
H 1.212 2.054 -0.042
H -1.133 -2.007 1.936
H -1.589 2.293 0.047
O 0.390 2.338 0.380

Rotational constants (GHz): 1.705, 1.666, 1.047

## CCO[C@@]1(C)CC[C@H]2COCC[C@@H]21, C11H20O2

33
C11H20O2
H 1.025 -0.254 -2.265
C 0.017 -2.082 -0.358
H 1.309 -1.905 3.289
H -0.731 -2.160 -1.149
O 0.684 -3.078 1.776
H -0.115 -4.156 0.280
H -0.474 2.903 -1.327
H 1.537 1.074 2.669
H 1.001 -2.244 -0.801
C -0.044 -0.739 0.341
C 0.648 1.551 0.708
C -0.233 -3.158 0.695
H -2.394 3.307 -2.867
H 1.610 2.012 0.482
H 1.936 -0.840 1.159
O -0.991 0.919 -1.047
H 1.651 1.355 -1.866
H -2.846 1.601 -2.749
C 0.736 0.733 2.015
H -1.257 -3.062 1.080
C 0.241 0.557 -0.422
H -0.409 -1.710 2.882
C 0.600 -1.839 2.465
H -0.201 0.807 2.572
H -1.057 -0.612 0.745
C 1.351 0.393 -1.451
H 2.230 -0.051 -0.985
C -0.952 2.074 -1.861
H -0.087 2.350 0.783
H -0.369 1.886 -2.768
H -2.954 2.640 -1.325
C -2.375 2.429 -2.222
C 0.912 -0.698 1.523

Rotational constants (GHz): 1.473, 0.492, 0.436

## CCO[C@@]1(C)CC[C@H]2COCC[C@H]21, C11H20O2

33
C11H20O2
C 2.293 0.332 -0.462
H 1.925 -1.604 -1.457
H -0.671 2.772 1.552
H -0.209 1.467 -1.167
H -3.069 -2.072 -2.237
H -4.186 -1.739 -0.906
H 0.528 -3.107 -0.030
H -0.708 3.583 -0.024
H -0.410 0.097 1.551
H -3.343 -0.408 -1.715
H 0.993 -0.273 -2.115
C 1.592 0.628 0.878
C 0.222 -0.991 -0.252
H -1.643 1.263 -0.181
C 1.777 2.048 1.386
C -2.106 -1.562 -0.392
C 0.519 -2.219 0.602
H -2.267 -0.905 0.471
O 1.127 3.004 0.572
C -0.268 2.756 0.529
O -0.920 -1.203 -1.074
C -0.565 1.426 -0.137
H 1.498 -2.129 1.071
H -2.038 -2.587 -0.017
C 0.120 0.282 0.612
C 1.398 -0.688 -1.194
H 1.980 -0.043 1.650
H 3.304 -0.039 -0.302
H 2.832 2.321 1.395
C -3.249 -1.437 -1.371
H 2.373 1.254 -1.038
H 1.393 2.126 2.412
H -0.220 -2.355 1.391

Rotational constants (GHz): 1.310, 0.590, 0.475

## COC[C@@H]1C[C@@H]2CCSCN[C@]12O[C@H](C(F)(F)F)C1(N)CCCC1, C16H27F3N2O2S

51
C16H27F3N2O2S
F 2.219 -2.118 1.214
H -0.801 -2.395 -5.001
H 0.453 4.045 2.634
F 2.293 -0.740 2.857
C -1.247 -1.522 -4.517
H 1.844 2.527 -0.615
H 1.849 0.035 -0.285
H -2.304 -1.474 -4.760
H -1.972 2.118 -0.463
C 2.525 3.477 2.271
H -1.369 0.066 -1.865
H -0.408 1.914 2.096
C -0.507 -3.010 -0.587
H -1.803 0.968 0.859
C 1.138 3.247 2.910
H -2.889 -1.968 -1.422
O 0.206 -0.450 0.886
H 1.351 -1.867 -0.943
H 3.272 3.794 2.997
H 0.336 1.957 -0.442
N -1.013 0.322 -0.951
H 1.199 3.233 3.997
H -1.410 -2.124 1.249
C 1.506 0.095 0.751
C 2.890 2.131 1.640
H 0.711 -0.726 -2.993
C -2.867 -2.057 -0.335
C -0.501 -0.850 -0.289
S -3.744 0.604 -0.502
O -1.142 -1.619 -3.112
H 2.460 4.245 1.504
H 0.759 1.107 3.130
H -4.833 -1.332 0.182
H -3.251 -3.053 -0.092
C 0.294 -1.836 -1.195
H -0.749 -0.622 -4.887
H 3.616 2.211 0.829
C -3.794 -1.020 0.286
C 0.640 1.888 2.380
C 2.434 -0.836 1.533
H -3.593 -0.903 1.353
H 0.090 -3.644 0.064
H 0.724 -2.490 -3.182
F 3.718 -0.583 1.241
C -1.433 -2.020 0.164
H 3.312 1.478 2.401
H -1.027 -3.623 -1.321
C 0.209 -1.654 -2.691
C 1.535 1.585 1.170
N 1.088 2.426 0.053
C -2.020 1.061 -0.203

Rotational constants (GHz): 0.318, 0.165, 0.139

## O=C(/C=C/CC(F)(F)F)CBr, C6H6BrF3O

17
C6H6BrF3O
C 0.746 -0.066 0.022
F 2.544 -2.057 -1.028
H -2.338 3.186 -0.932
Br -2.406 2.814 1.534
F 0.511 -2.767 -1.000
C 1.539 -2.416 -0.222
H -2.946 1.548 -0.525
F 1.929 -3.509 0.442
C -2.188 2.300 -0.327
H -1.171 0.109 0.888
O -0.034 2.307 -1.303
H 1.445 0.386 -0.672
H 2.054 -1.118 1.341
H 0.379 -1.684 1.382
C 1.168 -1.309 0.733
C -0.439 0.520 0.204
C -0.794 1.755 -0.538

Rotational constants (GHz): 1.937, 0.236, 0.223